## Tautomers (calculated, isolated molecules, 298.15 K, ±0.5 kcal/mol)

| tautomer A | tautomer B | ΔH (A to B) (kcal/mol) | ΔG (A to B) (kcal/mol) |
| --- | --- | --- | --- |
| C=CN1CC(OC(C)=O)CC1=O | C=CN1CC(OC(=C)O)CC1=O | 26.3 | 27.0 |
| C=CN1CC(OC(C)=O)CC1=O | C=CN1CC(OC(=C)O)C=C1O | 50.8 | 51.2 |
| C=CN1CC(OC(C)=O)CC1=O | C=CN1CC(OC(C)=O)C=C1O | 24.8 | 24.5 |
| Brc1ccn[nH]1 | Brc1cc[nH]n1 | -1.0 | -1.0 |
| CS(=O)(=O)CC(=O)NCC(N)=O | CS(=O)(=O)CC(=O)NCC(=N)O | 13.0 | 12.9 |
| CS(=O)(=O)CC(=O)NCC(N)=O | CS(=O)(=O)CC(O)=NCC(=N)O | 25.5 | 25.3 |
| CS(=O)(=O)CC(=O)NCC(N)=O | CS(=O)(=O)C=C(O)NC=C(N)O | 38.7 | 38.4 |
| CS(=O)(=O)CC(=O)NCC(N)=O | CS(=O)(=O)C=C(O)NCC(N)=O | 15.8 | 15.8 |
| NC(=O)c1c[nH]c(S)n1 | N=C(O)c1c[nH]c(=S)[nH]1 | 9.8 | 11.4 |
| NC(=O)c1c[nH]c(S)n1 | NC(O)=C1C=NC(S)=N1 | 18.0 | 18.8 |
| NC(=O)c1c[nH]c(S)n1 | NC(=O)C1C=NC(=S)N1 | 14.5 | 15.7 |
| NC(=O)c1c[nH]c(S)n1 | N=C(O)C1C=NC(S)=N1 | 30.0 | 31.4 |